Electron affinities of radicals, computed (isolated molecules, 298.15 K, ±0.5 kcal/mol)

| radical | anion | electron affinity (kcal/mol) |
| --- | --- | --- |
| [NH]CC(O)CC(F)(F)F | [NH-]CC(O)CC(F)(F)F | 39.3 |
| CC(=O)[C]1CCCC1C=O | CC(=O)[C-]1CCCC1C=O | 43.2 |
| [CH2]C(=O)OC1CCOCC1 | [CH2-]C(=O)OC1CCOCC1 | 43.8 |
| NC(=O)[CH]Cc1cccc(C(F)(F)F)c1 | NC(=O)[CH-]Cc1cccc(C(F)(F)F)c1 | 44.4 |
| C#CC1CC(CO)C[CH]C1=O | C#CC1CC(CO)C[CH-]C1=O | 45.1 |
| [CH2]C(=O)OCNCC(C)C | [CH2-]C(=O)OCNCC(C)C | 45.3 |
| CC(=O)C1CCC[C]1C=O | CC(=O)C1CCC[C-]1C=O | 47.1 |
| C#C[C]1CC(CO)CCC1=O | C#C[C-]1CC(CO)CCC1=O | 48.6 |
| [CH2]C(=O)C1CCCC1C=O | [CH2-]C(=O)C1CCCC1C=O | 51.5 |
| C#CC1CC(C[O])CCC1=O | C#CC1CC(C[O-])CCC1=O | 57.5 |
| NCC([O])CC(F)(F)F | NCC([O-])CC(F)(F)F | 59.1 |
| C=CC1=CC=C(C(=O)O)[N]1 | C=Cc1ccc(C(=O)O)[n-]1 | 72.6 |
| [NH]C(=O)CCc1cccc(C(F)(F)F)c1 | [NH-]C(=O)CCc1cccc(C(F)(F)F)c1 | 73.8 |
| O=C([N]CCl)OCF | O=C([N-]CCl)OCF | 83.8 |
| [C]#CC1CC(CO)CCC1=O | [C-]#CC1CC(CO)CCC1=O | 84.1 |
| C=Cc1ccc(C([O])=O)[nH]1 | C=Cc1ccc(C(=O)[O-])[nH]1 | 87.8 |
| CC(C)(C)c1ccc(OP([O])(=O)O)cc1 | CC(C)(C)c1ccc(OP(=O)([O-])O)cc1 | 106.0 |